**Calculated enthalpies of homolysis (gas phase, 298.15 K, ±2 kJ/mol)**

**C=CC([SiH3])NC=CB(O)O**

bond,radicals formed,enthalpy of homolysis (kJ/mol)
C-N,C=C[CH][SiH3] + [NH]C=CB(O)O,241.1
C-Si,C=C[CH]NC=CB(O)O + [SiH3],253.6
C-H,C=C[C]([SiH3])NC=CB(O)O + [H] (hydrogen atom),307.4
C-C,[CH]=C (vinyl radical) + OB(O)C=CN[CH][SiH3],356.3
N-H,C=CC([SiH3])[N]C=CB(O)O + [H] (hydrogen atom),364.1
Si-H,C=CC([SiH2])NC=CB(O)O + [H] (hydrogen atom),389.9
C-N,C=CC([NH])[SiH3] + [CH]=CB(O)O,415.3
C-H,C=CC([SiH3])N[C]=CB(O)O + [H] (hydrogen atom),445.6
C-H,C=[C]C([SiH3])NC=CB(O)O + [H] (hydrogen atom),459.0
C-H,C=CC([SiH3])NC=[C]B(O)O + [H] (hydrogen atom),469.3
C-H,[CH]=CC([SiH3])NC=CB(O)O + [H] (hydrogen atom),471.4
O-H,C=CC([SiH3])NC=CB([O])O + [H] (hydrogen atom),488.6
C-B,[CH]=CNC([SiH3])C=C + O[B]O,514.5
B-O,C=CC([SiH3])NC=C[B]O + [OH] (hydroxyl radical),628.4

**O=C(C=Cc1ccncc1)CC(F)(F)F**

bond,radicals formed,enthalpy of homolysis (kJ/mol)
C-C,O=[C]C=Cc1ccncc1 + [CH2]C(F)(F)F,347.9
C-C,[CH2]C(=O)C=Cc1ccncc1 + F[C](F)F,381.4
C-C,O=[C]CC(F)(F)F + [CH]=Cc1ccncc1,404.8
C-H,O=C([CH]C(F)(F)F)C=Cc1ccncc1 + [H] (hydrogen atom),407.9
C-H,O=C(C=[C]c1ccncc1)CC(F)(F)F + [H] (hydrogen atom),433.0
C-H,O=C(C=Cc1c[c]ncc1)CC(F)(F)F + [H] (hydrogen atom),450.6
C-H,O=C([C]=Cc1ccncc1)CC(F)(F)F + [H] (hydrogen atom),458.5
C-H,O=C(C=Cc1[c]cncc1)CC(F)(F)F + [H] (hydrogen atom),472.3
C-C,[CH]=CC(=O)CC(F)(F)F + [c]1ccncc1,486.1
C-F,O=C(C=Cc1ccncc1)C[C](F)F + [F] (fluorine atom),528.4

**C=CC(OC)Oc1cnc([Si](C)(C)C)c(C=Nc2ccccn2)c1**

bond,radicals formed,enthalpy of homolysis (kJ/mol)
C-O,C=C[CH]OC + C[Si](C)(C)c1ncc([O])cc1C=Nc1ccccn1,234.6
C-O,C=C[CH]Oc1cnc([Si](C)(C)C)c(C=Nc2ccccn2)c1 + C[O] (methoxy radical),318.4
C-H,C=C[C](OC)Oc1cnc([Si](C)(C)C)c(C=Nc2ccccn2)c1 + [H] (hydrogen atom),351.2
C-O,C=CC([O])Oc1cnc([Si](C)(C)C)c(C=Nc2ccccn2)c1 + [CH3] (methyl radical),356.2
C-Si,C=CC(OC)Oc1cnc([Si](C)C)c(C=Nc2ccccn2)c1 + [CH3] (methyl radical),380.6
C-N,C=CC(OC)Oc1cnc([Si](C)(C)C)c(C=[N])c1 + [c]1ccccn1,388.0
C-Si,C=CC(OC)Oc1cn[c]c(C=Nc2ccccn2)c1 + C[Si](C)C,407.1
C-C,[CH]=C (vinyl radical) + CO[CH]Oc1cnc([Si](C)(C)C)c(C=Nc2ccccn2)c1,412.6
C-H,[CH2]OC(C=C)Oc1cnc([Si](C)(C)C)c(C=Nc2ccccn2)c1 + [H] (hydrogen atom),413.1
C-H,C=CC(OC)Oc1cnc([Si](C)(C)C)c([C]=Nc2ccccn2)c1 + [H] (hydrogen atom),414.4
C-O,C=CC([O])OC + C[Si](C)(C)c1nc[c]cc1C=Nc1ccccn1,421.1
C-H,[CH2][Si](C)(C)c1ncc(OC(C=C)OC)cc1C=Nc1ccccn1 + [H] (hydrogen atom),421.3
C-H,C=CC(OC)Oc1[c]nc([Si](C)(C)C)c(C=Nc2ccccn2)c1 + [H] (hydrogen atom),446.1
C-H,C=CC(OC)Oc1cnc([Si](C)(C)C)c(C=Nc2ccc[c]n2)c1 + [H] (hydrogen atom),447.1
C-C,C=CC(OC)Oc1c[c]c([Si](C)(C)C)nc1 + [CH]=Nc1ccccn1,450.4
C-H,C=[C]C(OC)Oc1cnc([Si](C)(C)C)c(C=Nc2ccccn2)c1 + [H] (hydrogen atom),465.2
C-H,[CH]=CC(OC)Oc1cnc([Si](C)(C)C)c(C=Nc2ccccn2)c1 + [H] (hydrogen atom),465.6
C-H,C=CC(OC)Oc1cnc([Si](C)(C)C)c(C=Nc2c[c]ccn2)c1 + [H] (hydrogen atom),469.4
C-H,C=CC(OC)Oc1[c]c(C=Nc2ccccn2)c([Si](C)(C)C)nc1 + [H] (hydrogen atom),473.0
C-H,C=CC(OC)Oc1cnc([Si](C)(C)C)c(C=Nc2cc[c]cn2)c1 + [H] (hydrogen atom),476.9
C-H,C=CC(OC)Oc1cnc([Si](C)(C)C)c(C=Nc2[c]cccn2)c1 + [H] (hydrogen atom),478.9

**CC(C)(C)c1ccc2nc(F)[nH]c2c1**

bond,radicals formed,enthalpy of homolysis (kJ/mol)
C-C,[CH3] (methyl radical) + C[C](C)c1ccc2nc(F)[nH]c2c1,317.2
N-H,CC(C)(C)c1ccc2c(c1)[N]C(F)=N2 + [H] (hydrogen atom),392.7
C-C,C[C](C)C (tert-butyl radical) + Fc1nc2cc[c]cc2[nH]1,412.8
C-H,[CH2]C(C)(C)c1ccc2nc(F)[nH]c2c1 + [H] (hydrogen atom),427.8
C-H,CC(C)(C)c1[c]cc2nc(F)[nH]c2c1 + [H] (hydrogen atom),467.6
C-H,CC(C)(C)c1[c]c2[nH]c(F)nc2cc1 + [H] (hydrogen atom),470.8
C-H,CC(C)(C)c1c[c]c2nc(F)[nH]c2c1 + [H] (hydrogen atom),478.9
C-F,CC(C)(C)c1ccc2n[c][nH]c2c1 + [F] (fluorine atom),543.2

**C=CCC[SiH2]C(N)=O**

bond,radicals formed,enthalpy of homolysis (kJ/mol)
C-C,[CH2]C=C (allyl radical) + [CH2][SiH2]C(N)=O,304.5
C-Si,C=CCC[SiH2] + N[C]=O,331.8
C-H,C=C[CH]C[SiH2]C(N)=O + [H] (hydrogen atom),349.0
C-Si,[CH2]CC=C + NC(=O)[SiH2],366.3
Si-H,C=CCC[SiH]C(N)=O + [H] (hydrogen atom),382.4
C-N,C=CCC[SiH2][C]=O + [NH2] (amino radical),386.4
C-H,C=CC[CH][SiH2]C(N)=O + [H] (hydrogen atom),411.2
C-C,[CH]=C (vinyl radical) + [CH2]C[SiH2]C(N)=O,411.5
N-H,C=CCC[SiH2]C([NH])=O + [H] (hydrogen atom),442.2
C-H,C=[C]CC[SiH2]C(N)=O + [H] (hydrogen atom),451.0
C-H,[CH]=CCC[SiH2]C(N)=O + [H] (hydrogen atom),464.7

**CSc1cc(Cc2ccccc2)no1**

bond,radicals formed,enthalpy of homolysis (kJ/mol)
C-S,[CH3] (methyl radical) + [S]c1cc(Cc2ccccc2)no1,275.6
C-H,CSc1cc([CH]c2ccccc2)no1 + [H] (hydrogen atom),348.3
C-S,C[S] + [c]1cc(Cc2ccccc2)no1,385.5
C-C,[CH2]c1cc(SC)on1 + [c]1ccccc1 (phenyl radical),395.0
C-H,[CH2]Sc1cc(Cc2ccccc2)no1 + [H] (hydrogen atom),399.7
C-C,CSc1c[c]no1 + [CH2]c1ccccc1 (benzyl radical),405.2
C-H,CSc1cc(Cc2c[c]ccc2)no1 + [H] (hydrogen atom),471.1
C-H,CSc1cc(Cc2[c]cccc2)no1 + [H] (hydrogen atom),471.2
C-H,CSc1cc(Cc2cc[c]cc2)no1 + [H] (hydrogen atom),472.5
C-H,CSc1[c]c(Cc2ccccc2)no1 + [H] (hydrogen atom),508.2

**CC(C)N1CCC(CO)CC1=O**

bond,radicals formed,enthalpy of homolysis (kJ/mol)
C-C,[CH3] (methyl radical) + C[CH]N1CCC(CO)CC1=O,349.1
C-C,CC(C)N1CC[CH]CC1=O + [CH2]O,357.0
C-H,CC(C)N1[CH]CC(CO)CC1=O + [H] (hydrogen atom),379.8
C-N,C[CH]C (isopropyl radical) + O=C1CC(CO)CC[N]1,383.2
C-O,[CH2]C1CCN(C(C)C)C(=O)C1 + [OH] (hydroxyl radical),396.9
C-H,CC(C)N1CCC(CO)[CH]C1=O + [H] (hydrogen atom),398.1
C-H,CC(C)N1CCC([CH]O)CC1=O + [H] (hydrogen atom),399.1
C-H,C[C](C)N1CCC(CO)CC1=O + [H] (hydrogen atom),401.8
C-H,CC(C)N1CC[C](CO)CC1=O + [H] (hydrogen atom),406.6
C-H,CC(C)N1C[CH]C(CO)CC1=O + [H] (hydrogen atom),412.6
C-H,[CH2]C(C)N1CCC(CO)CC1=O + [H] (hydrogen atom),424.7
O-H,CC(C)N1CCC(C[O])CC1=O + [H] (hydrogen atom),439.5